**Conformers, computed (isolated molecules, atoms numbered as in the SMILES, hydrogens last, machine-learned potential, ±0.1 kcal/mol)**

CS(=O)(=O)[C@H]1CCC(=O)[C@@H](c2ccccc2)C1:

conformer,shape,ΔE (kcal/mol)
1,C1-S2-C5-C6 175°; C8-C10-C11-C12 62°,0.00
2,C1-S2-C5-C6 63°; C8-C10-C11-C12 -123°,0.34
3,C1-S2-C5-C6 65°; C8-C10-C11-C12 -69°,1.10
4,C1-S2-C5-C6 -62°; C8-C10-C11-C12 -65°,1.20

C=C(OCS(N)(=O)=O)c1ncn[nH]1:

conformer,shape,ΔE (kcal/mol)
1,C1-C2-O3-C4 -4°; C2-O3-C4-S5 179°; O3-C4-S5-N6 -67°; C4-S5-N6-H18 115°; C1-C2-C9-N10 -7°,0.00
2,C1-C2-O3-C4 -57°; C2-O3-C4-S5 -76°; O3-C4-S5-N6 -47°; C4-S5-N6-H18 -71°; C1-C2-C9-N10 157°; hydrogen bond N6-H···N10 2.03 Å,0.16
3,C1-C2-O3-C4 -73°; C2-O3-C4-S5 -137°; O3-C4-S5-N6 -64°; C4-S5-N6-H18 -118°; C1-C2-C9-N10 -10°; hydrogen bond N13-H···O7 2.00 Å,0.45
4,C1-C2-O3-C4 5°; C2-O3-C4-S5 -179°; O3-C4-S5-N6 62°; C4-S5-N6-H18 -67°; C1-C2-C9-N10 11°,0.50
5,C1-C2-O3-C4 0°; C2-O3-C4-S5 180°; O3-C4-S5-N6 -180°; C4-S5-N6-H18 -116°; C1-C2-C9-N10 0°,0.84

O[C@H](CCl)[C@H](O)Cc1ccc(Cl)cc1:

conformer,shape,ΔE (kcal/mol)
1,H15-O1-C2-C3 -49°; O1-C2-C3-Cl4 59°; O1-C2-C5-O6 59°; C2-C5-O6-H20 -51°; C2-C5-C7-C8 -62°,0.00
2,H15-O1-C2-C3 -61°; O1-C2-C3-Cl4 60°; O1-C2-C5-O6 -56°; C2-C5-O6-H20 45°; C2-C5-C7-C8 48°; hydrogen bond O6-H···O1 2.15 Å,1.04
3,H15-O1-C2-C3 169°; O1-C2-C3-Cl4 -73°; O1-C2-C5-O6 -59°; C2-C5-O6-H20 174°; C2-C5-C7-C8 177°; hydrogen bond O1-H···O6 2.19 Å,1.51
4,H15-O1-C2-C3 -56°; O1-C2-C3-Cl4 63°; O1-C2-C5-O6 -176°; C2-C5-O6-H20 177°; C2-C5-C7-C8 -175°,1.56
5,H15-O1-C2-C3 -57°; O1-C2-C3-Cl4 59°; O1-C2-C5-O6 -53°; C2-C5-O6-H20 44°; C2-C5-C7-C8 -76°; hydrogen bond O6-H···O1 2.10 Å,1.64

C=C/C=C(\OC(C)=O)C(=O)c1ccc(C#N)cc1:

conformer,shape,ΔE (kcal/mol)
1,C1-C2-C3-C4 -179°; C3-C4-O5-C6 -129°; C4-O5-C6-C7 -167°; C3-C4-C9-O10 -150°; C4-C9-C11-C12 -145°,0.00
2,C1-C2-C3-C4 179°; C3-C4-O5-C6 128°; C4-O5-C6-C7 176°; C3-C4-C9-O10 -24°; C4-C9-C11-C12 149°,0.82

CC(=O)C/C=C/C=C/c1ccc(Cl)cc1:

conformer,shape,ΔE (kcal/mol)
1,C1-C2-C4-C5 -84°; C2-C4-C5-C6 113°; C5-C6-C7-C8 179°; C7-C8-C9-C10 -9°,0.00
2,C1-C2-C4-C5 169°; C2-C4-C5-C6 -130°; C5-C6-C7-C8 180°; C7-C8-C9-C10 -3°,0.03
3,C1-C2-C4-C5 166°; C2-C4-C5-C6 -135°; C5-C6-C7-C8 178°; C7-C8-C9-C10 -10°,0.08
4,C1-C2-C4-C5 65°; C2-C4-C5-C6 96°; C5-C6-C7-C8 178°; C7-C8-C9-C10 -16°,0.81
5,C1-C2-C4-C5 81°; C2-C4-C5-C6 16°; C5-C6-C7-C8 178°; C7-C8-C9-C10 -14°,1.03

CC(=O)C/C=C/C=C\c1ccc(Cl)cc1:

conformer,shape,ΔE (kcal/mol)
1,C1-C2-C4-C5 -86°; C2-C4-C5-C6 110°; C5-C6-C7-C8 -177°; C7-C8-C9-C10 42°,0.00
2,C1-C2-C4-C5 169°; C2-C4-C5-C6 -132°; C5-C6-C7-C8 -176°; C7-C8-C9-C10 -141°,0.10
3,C1-C2-C4-C5 -179°; C2-C4-C5-C6 125°; C5-C6-C7-C8 174°; C7-C8-C9-C10 142°,0.16
4,C1-C2-C4-C5 -53°; C2-C4-C5-C6 113°; C5-C6-C7-C8 -177°; C7-C8-C9-C10 -141°,0.34
5,C1-C2-C4-C5 -70°; C2-C4-C5-C6 -111°; C5-C6-C7-C8 -177°; C7-C8-C9-C10 41°,0.66